# Calculated isomers (gas phase, 298.15 K, ±1.6 kJ/mol)

## C11H9F2NO5

isomer: relative enthalpy (kJ/mol)
- COC(=O)/C(=N/O)c1c(C(=O)O)cccc1C(F)F: 5
- COC(=O)/C(=N\O)c1c(C(=O)O)cccc1C(F)F: 0

## C5H5F2NO3

- O=C/C=N/OC(=O)CC(F)F: 177
- O=C(O)/C=N/C(=O)CC(F)F: 0